## Conformers (calculated, gas phase, atoms numbered as in the SMILES, hydrogens last, ±0.1 kcal/mol)

### CSc1cn[nH]c1C(=O)N[C@H](CCc1ccccc1)NN

conformer: shape | ΔE (kcal/mol)
- 1: C1-S2-C3-C4 -94°; N6-C7-C8-O9 5°; C7-C8-N10-C11 171°; C8-N10-C11-C12 -125°; N10-C11-C12-C13 72° | 0.00
- 2: C1-S2-C3-C4 88°; N6-C7-C8-O9 -1°; C7-C8-N10-C11 -179°; C8-N10-C11-C12 -167°; N10-C11-C12-C13 57° | 0.54
- 3: C1-S2-C3-C4 -96°; N6-C7-C8-O9 4°; C7-C8-N10-C11 -175°; C8-N10-C11-C12 -134°; N10-C11-C12-C13 69° | 1.38
- 4: C1-S2-C3-C4 -95°; N6-C7-C8-O9 2°; C7-C8-N10-C11 177°; C8-N10-C11-C12 -83°; N10-C11-C12-C13 152° | 2.86
- 5: C1-S2-C3-C4 93°; N6-C7-C8-O9 -3°; C7-C8-N10-C11 -177°; C8-N10-C11-C12 -159°; N10-C11-C12-C13 68° | 3.65

### CSc1cn[nH]c1CCCCC(F)(F)F

- 1: C1-S2-C3-C4 75°; N6-C7-C8-C9 -74°; C7-C8-C9-C10 -61°; C8-C9-C10-C11 -178°; C9-C10-C11-C12 179° | 0.00
- 2: C1-S2-C3-C4 86°; N6-C7-C8-C9 100°; C7-C8-C9-C10 -62°; C8-C9-C10-C11 -180°; C9-C10-C11-C12 180° | 0.18
- 3: C1-S2-C3-C4 85°; N6-C7-C8-C9 97°; C7-C8-C9-C10 178°; C8-C9-C10-C11 179°; C9-C10-C11-C12 179° | 0.36
- 4: C1-S2-C3-C4 80°; N6-C7-C8-C9 -109°; C7-C8-C9-C10 60°; C8-C9-C10-C11 174°; C9-C10-C11-C12 70° | 0.64
- 5: C1-S2-C3-C4 -81°; N6-C7-C8-C9 111°; C7-C8-C9-C10 -57°; C8-C9-C10-C11 -67°; C9-C10-C11-C12 -180° | 0.87

### CSc1cn[nH]c1NN

- 1: C1-S2-C3-C4 96°; N6-C7-N8-N9 28°; C7-N8-N9-H16 -150° | 0.00
- 2: C1-S2-C3-C4 80°; N6-C7-N8-N9 -30°; C7-N8-N9-H16 -92° | 0.80
- 3: C1-S2-C3-C4 -95°; N6-C7-N8-N9 -35°; C7-N8-N9-H16 88° | 2.03
- 4: C1-S2-C3-C4 -83°; N6-C7-N8-N9 42°; C7-N8-N9-H16 -90° | 2.59

### CSc1cnc(Br)c(Oc2[nH]ccc2B(O)O)c1C(F)(F)F

- 1: C1-S2-C3-C4 -86°; C6-C8-O9-C10 -64°; C8-O9-C10-N11 141°; C13-C14-B15-O16 170°; C14-B15-O16-H30 -178° | 0.00
- 2: C1-S2-C3-C4 -83°; C6-C8-O9-C10 -115°; C8-O9-C10-N11 -159°; C13-C14-B15-O16 -162°; C14-B15-O16-H30 179° | 0.42
- 3: C1-S2-C3-C4 81°; C6-C8-O9-C10 -110°; C8-O9-C10-N11 -165°; C13-C14-B15-O16 -130°; C14-B15-O16-H30 7° | 1.28
- 4: C1-S2-C3-C4 -84°; C6-C8-O9-C10 -64°; C8-O9-C10-N11 141°; C13-C14-B15-O16 -5°; C14-B15-O16-H30 179° | 2.55

### CSc1cnc(C(C)(C)C)c(C(N)=O)n1

- 1: C1-S2-C3-C4 -178°; N5-C6-C7-C8 99°; C6-C11-C12-N13 -148°; C11-C12-N13-H29 -17° | 0.00
- 2: C1-S2-C3-C4 1°; N5-C6-C7-C8 100°; C6-C11-C12-N13 -150°; C11-C12-N13-H29 -17° | 1.15

### CSc1cnc([C@H](C)S(=O)(=O)c2cc[nH]n2)cc1S(N)(=O)=O

- 1: C1-S2-C3-C4 -89°; N5-C6-C7-C8 -138°; C6-C7-S9-O10 167°; C7-S9-C12-C13 -105°; C17-C18-S19-N20 -123° | 0.00
- 2: C1-S2-C3-C4 -93°; N5-C6-C7-C8 27°; C6-C7-S9-O10 55°; C7-S9-C12-C13 114°; C17-C18-S19-N20 -123° | 0.34
- 3: C1-S2-C3-C4 -96°; N5-C6-C7-C8 -127°; C6-C7-S9-O10 62°; C7-S9-C12-C13 -100°; C17-C18-S19-N20 -124° | 0.73
- 4: C1-S2-C3-C4 -92°; N5-C6-C7-C8 -128°; C6-C7-S9-O10 63°; C7-S9-C12-C13 -100°; C17-C18-S19-N20 -121° | 1.62
- 5: C1-S2-C3-C4 22°; N5-C6-C7-C8 -125°; C6-C7-S9-O10 64°; C7-S9-C12-C13 -100°; C17-C18-S19-N20 -113° | 2.32